# Isomers (calculated, gas phase, 298.15 K)

## C13H26Cl3N3OSi (±1.3 kJ/mol)

isomer: ΔH relative to the lowest isomer listed (kJ/mol)
CCOC[Si@](C)(CNC)[C@]1(Cl)CCC[C@H]2N[C@H](Cl)N[C@]21Cl: 0.0
CCOC[Si@](C)(CNC)[C@]1(Cl)CCC[C@H]2N[C@@H](Cl)N[C@]21Cl: 4.1
CCOC[Si@](C)(CNC)[C@]1(Cl)CCC[C@H]2N[C@H](Cl)N[C@@]21Cl: 8.7
CCOC[Si@](C)(CNC)[C@]1(Cl)CCC[C@H]2N[C@@H](Cl)N[C@@]21Cl: 32.3

## C3H9NOSi (±0.7 kJ/mol)

NC[C@H]1O[C@H]1[SiH3]: 0.0
NC[C@H]1O[C@@H]1[SiH3]: 0.8

## C11H20O (±0.9 kJ/mol)

C=C[C@H](CC)C[C@H](C=C)CCO: 0.0
C=C[C@@H](CC)C[C@H](C=C)CCO: 5.0

## C17H21ClN2O2 (±1.3 kJ/mol)

Cl[C@H]1CO[C@H]2CC[C@H]3O[C@@H](/C=C/c4cccnn4)CC[C@@H]3[C@@H]12: 0.0
Cl[C@H]1CO[C@H]2CC[C@H]3O[C@@H](/C=C/c4cccnn4)CC[C@H]3[C@H]12: 22.9
Cl[C@H]1CO[C@H]2CC[C@@H]3O[C@H](/C=C/c4cccnn4)CC[C@@H]3[C@H]12: 29.6
Cl[C@H]1CO[C@H]2CC[C@H]3O[C@H](/C=C/c4cccnn4)CC[C@@H]3[C@H]12: 51.6

## C14H22N2O (±1.1 kJ/mol)

C[C@H](C[C@@H]1CCC[C@H]2CN[C@H]21)c1c[nH]c(O)c1: 0.0
C[C@H](C[C@H]1CCC[C@@H]2CN[C@@H]21)c1c[nH]c(O)c1: 7.8
C[C@H](C[C@H]1CCC[C@H]2CN[C@@H]21)c1c[nH]c(O)c1: 30.3
C[C@H](C[C@H]1CCC[C@@H]2CN[C@H]21)c1c[nH]c(O)c1: 31.6

## C9H14N4OS (±1 kJ/mol)

CN(c1nnco1)[C@H]1CC[C@@H]2NSC[C@H]12: 0.0
CN(c1nnco1)[C@H]1CC[C@H]2NSC[C@H]21: 0.9
CN(c1nnco1)[C@H]1CC[C@H]2NSC[C@@H]21: 28.3
CN(c1nnco1)[C@H]1CC[C@@H]2NSC[C@@H]12: 35.5

## C8H15ClN2O (±0.9 kJ/mol)

N[C@H]1CC[C@@H](C=O)NCC[C@@H]1Cl: 0.0
N[C@H]1CC[C@H](C=O)NCC[C@H]1Cl: 6.2
N[C@H]1CC[C@@H](C=O)NCC[C@H]1Cl: 8.0
N[C@H]1CC[C@H](C=O)NCC[C@@H]1Cl: 13.7

## C10H6F3N7 (±4 kJ/mol)

FC(F)(F)c1cc(Nc2ccnc3nncnc23)[nH]n1: 0.0
FC(F)(F)[C@H](c1cccc2nnncc12)n1cnnn1: 158.1